Computed isomers (gas phase, 298.15 K)

C8H9BrO (±0.2 kcal/mol):

isomer: enthalpy above the lowest of these (kcal/mol)
C#C[C@@H]1C[C@H](Br)CCC1=O: 1.3
C#C[C@@H]1C[C@@H](Br)CCC1=O: 0.0

C10H7NO3 (±0.6 kcal/mol):

O=[N+]([O-])c1cccc2ccc(O)cc12: 73.8
Nc1ccc(C2=CC(=O)OC2=O)cc1: 6.5
O=Cc1c[nH]c2cc(C(=O)O)ccc12: 0.0
N#Cc1ccc(C(=O)C(=O)CO)cc1: 36.4

C13H14O3 (±0.7 kcal/mol):

COC(=O)C/C=C/C(=O)Cc1ccccc1: 11.8
O=C(O)C/C=C\C(=O)CCc1ccccc1: 1.0
CC(=O)OC/C=C/C(=O)Cc1ccccc1: 9.5
Cc1ccc(/C(O)=C/C(=O)C[C@@H]2CO2)cc1: 27.4
C=CCCC(=O)/C=C(\O)Oc1ccccc1: 21.1
CC(=O)/C(O)=C/C(=O)CCc1ccccc1: 4.5
CC(=O)CC(=O)C(=O)CCc1ccccc1: 8.2
C=C(C)CC(=O)/C=C(\O)Oc1ccccc1: 17.7
O=C(O)CC(=O)/C=C/CCc1ccccc1: 0.0
C=C(C)/C(O)=C/C(=O)COc1ccccc1: 23.3
CC(=O)OCC(=O)/C=C/Cc1ccccc1: 9.4
CC(=O)/C(O)=C/C(=O)Cc1ccc(C)cc1: 2.7

C12H9N7O (±0.9 kcal/mol):

O=C(Nc1cnnnc1)Nc1ccc2ccncc2n1: 23.2
O=C(Nc1nccnn1)Nc1ccnc2ccncc12: 5.8
COc1ccc2c(/N=N/c3nccnn3)cnnc2c1: 98.1
O=C(Nc1cncnc1)Nc1ccc2cnnnc2c1: 33.3
O=C(Nc1ncccn1)Nc1nnc2ccccc2n1: 0.0
NC(=O)n1cnc2ncc(/C=N/c3cccnn3)cc21: 16.2
c1cc2nnoc2c(CCc2cnc3n[nH]nc3c2)n1: 62.8

C13H17NO3 (±0.7 kcal/mol):

CC(=O)O[C@@H](NC(=O)c1ccccc1)C(C)C: 4.4
COC(=O)[C@@H](NC(=O)c1ccccc1)C(C)C: 10.0
CC(C)(C)c1cccc(C(=O)NCC(=O)O)c1: 0.0
COC(=O)CNC(=O)c1cccc(C(C)C)c1: 10.8

C10H15NOS (±0.2 kcal/mol):

C=CC/C=C\S[C@@H](C=C)NC(C)=O: 0.2
C=CC/C=C/S[C@@H](C=C)NC(C)=O: 0.0

C8H14O2 (±0.2 kcal/mol):

CC[C@@H]1CC[C@@H]1OC(C)=O: 0.8
CC[C@@H]1CC[C@H]1OC(C)=O: 0.0

C12H23NO3S (±0.3 kcal/mol):

OCCO[C@@H]1CCS[C@@H]2NCCC[C@H](CO)[C@@H]12: 2.4
OCCO[C@@H]1CCS[C@@H]2NCCC[C@H](CO)[C@H]12: 5.2
OCCO[C@@H]1CCS[C@@H]2NCCC[C@@H](CO)[C@@H]12: 0.0
OCCO[C@@H]1CCS[C@@H]2NCCC[C@@H](CO)[C@H]12: 1.8